Bond dissociation enthalpies, computed (gas phase, 298.15 K, machine-learned potential, ±0.6 kcal/mol)

CC(C)COC(=O)NCC#N:

bond  radicals formed                                bond dissociation enthalpy (kcal/mol)
C-H   CC(C)COC(=O)N[CH]C#N + hydrogen atom ([H])     84.8
C-N   CC(C)COC([NH])=O + [CH2]C#N                    85.3
C-C   isopropyl radical (C[CH]C) + [CH2]OC(=O)NCC#N  89.2
C-C   methyl radical ([CH3]) + C[CH]COC(=O)NCC#N     89.3
C-O   [CH2]C(C)C + N#CCNC([O])=O                     92.6
C-H   C[C](C)COC(=O)NCC#N + hydrogen atom ([H])      97.0
C-H   CC(C)[CH]OC(=O)NCC#N + hydrogen atom ([H])     99.1
C-O   CC(C)C[O] + N#CCN[C]=O                         100.9
C-N   CC(C)CO[C]=O + N#CC[NH]                        101.3
C-H   [CH2]C(C)COC(=O)NCC#N + hydrogen atom ([H])    102.0
N-H   CC(C)COC(=O)[N]CC#N + hydrogen atom ([H])      109.5
C-C   [CH2]NC(=O)OCC(C)C + [C]#N                     110.5

CC(C)(C)c1cccnc1C(F)(F)F:

bond  radicals formed                                     bond dissociation enthalpy (kcal/mol)
C-C   methyl radical ([CH3]) + C[C](C)c1cccnc1C(F)(F)F    73.3
C-C   tert-butyl radical (C[C](C)C) + FC(F)(F)c1[c]cccn1  91.3
C-C   CC(C)(C)c1[c]nccc1 + F[C](F)F                       93.4
C-H   [CH2]C(C)(C)c1cccnc1C(F)(F)F + hydrogen atom ([H])  100.4
C-H   CC(C)(C)c1cc[c]nc1C(F)(F)F + hydrogen atom ([H])    107.9
C-H   CC(C)(C)c1[c]ccnc1C(F)(F)F + hydrogen atom ([H])    109.3
C-H   CC(C)(C)c1c[c]cnc1C(F)(F)F + hydrogen atom ([H])    113.2
C-F   CC(C)(C)c1cccnc1[C](F)F + fluorine atom ([F])       117.8